Bonds broken and formed, computed (isolated molecules, 298.15 K, bond dissociation enthalpies in kcal/mol, ±0.5 kcal/mol)

C#CCNC(=O)NCC=C + OO (hydrogen peroxide) → C#CCNC(=O)NCC(=C)O + O (water); broken C-H in C#CCNC(=O)NCC=C 109.2, O-O in OO (hydrogen peroxide) 50.1; formed C-O in C#CCNC(=O)NCC(=C)O 114.2, H-O in O (water) 118.6; ΔH 159.3 - 232.8 = -73.5 kcal/mol